Geometry (computed, gas phase, Å, at the energy minimum):

15
C3H6F3NOSi
F -1.705 -1.671 -2.057
C 0.209 -0.049 1.281
H -1.128 -1.529 0.483
F -1.851 0.467 -2.133
F -0.250 -0.534 -3.169
H 2.579 0.335 -0.126
C -0.982 -0.548 -2.072
H -1.665 0.158 0.276
H 1.100 2.239 -0.012
H 2.290 1.507 1.967
C -0.805 -0.513 0.268
O -0.162 -0.455 -1.018
H 0.721 -0.046 3.109
N 0.019 -0.437 2.483
Si 1.630 1.075 0.720
SMILES: N=C([SiH3])COC(F)(F)F

23
C8H10N2O2Si
N -1.971 -1.400 2.533
H -0.739 0.705 2.622
H -2.350 -2.342 2.437
H -2.015 0.779 0.271
H 1.399 -2.921 1.574
C 0.418 1.477 -1.950
N 0.593 1.955 -3.327
C -0.867 1.352 -1.443
C 0.088 0.571 0.639
H 0.057 -2.503 -0.372
H 2.521 1.282 -1.638
H 2.231 0.465 0.697
C -0.120 0.030 2.031
H -0.785 -3.958 1.366
H 0.847 -0.080 2.527
O -0.414 2.199 -3.974
H -1.713 1.606 -2.062
C -0.817 -1.312 1.982
Si 0.018 -2.755 1.080
C 1.364 0.712 0.098
C 1.541 1.168 -1.203
C -1.022 0.895 -0.144
O 1.736 2.077 -3.743
SMILES: N=C([SiH3])Cc1ccc([N+](=O)[O-])cc1